# Geometry, computed (isolated molecules, Å, at the energy minimum)

21
C6H11FN2O
H 1.2069 -0.7672 1.3063
H 1.9624 0.7658 1.7325
C 1.5401 0.1916 0.9095
N 1.3245 -1.3457 -2.0898
C 0.3853 0.9659 0.2894
H 0.9799 0.5024 -2.7418
H 2.3303 -0.0037 0.1866
H -1.7276 -1.1144 -0.9832
H -2.6665 -0.0977 0.8614
N -1.0344 -0.7652 -0.3362
C -0.2297 0.2581 -0.9186
H -1.4266 -1.0138 1.7169
C 0.7266 -0.2188 -1.9763
H 0.7183 1.9540 -0.0233
C -1.5945 -0.2692 0.9407
H -0.5400 1.1260 2.2627
F -1.0490 1.2136 -1.5675
C -0.8332 1.0367 1.2190
H -1.4515 1.8927 0.9600
O 1.0592 -2.3184 -1.1515
H 0.3195 -1.9928 -0.5967
SMILES: C[C@@H]1CCN[C@]1(F)/C=N\O

34
C12H17F2N3
H -1.9324 -0.0609 2.4911
H 1.0077 2.1390 1.8472
C 0.2464 1.0775 -0.6119
H -0.6097 2.1988 2.5276
H 2.2392 0.9366 0.2184
H -2.7901 -1.2322 0.7038
F 2.5743 0.0655 -4.7014
C -1.0424 -1.8263 2.9967
C 1.8919 1.2067 -4.4182
C -0.6168 -2.6097 1.7299
C 1.6476 1.0113 -0.6828
C -0.6449 -1.5657 0.6080
H 3.3006 1.0041 -2.0672
H -0.3627 -2.0327 3.8223
F 2.7812 2.2271 -4.5422
H -1.5401 1.1400 0.4700
H 1.0940 1.3357 -5.1440
H -0.2202 3.1582 1.0885
H -1.2725 -3.4541 1.5223
H 0.8148 -0.3856 1.6418
C -0.4786 1.0406 0.7065
N 0.0508 1.2203 -2.9092
C -2.0232 -1.4710 -0.0365
H -2.2916 -2.4292 -0.4802
N -0.9894 -0.3893 2.6607
C 1.3674 1.1547 -3.0157
H 0.0970 -1.7929 -0.1602
C -0.2526 -0.3020 1.3968
C 2.2310 1.0485 -1.9225
C -0.0514 2.2089 1.5953
H -2.0576 -0.7141 -0.8185
H -2.0457 -2.0886 3.3278
N -0.5151 1.1802 -1.7001
H 0.3933 -2.9993 1.8561
SMILES: C[C@@H]1CCN[C@@H]1[C@@H](C)c1ccc(C(F)F)nn1

34
C12H17F2N3
F 1.9115 4.6100 -0.6789
H -1.1306 -2.3234 -2.6647
F 2.5939 4.6807 1.3878
H 1.2523 -1.9443 1.9878
H -3.1142 -2.2470 -1.1042
C 0.2556 -1.6767 2.3375
H 0.9066 -2.8344 -0.6848
H -1.2981 0.2010 -0.9831
C 0.6747 -1.3206 -2.0333
H 1.2999 -1.9220 -2.6904
H -1.0393 -0.6502 -3.2369
C 1.1047 2.9726 0.7877
H 0.7110 5.0885 0.8456
C -0.5932 -1.5981 -0.0339
C -1.4468 -0.8770 -1.0929
H 0.3525 -1.1419 3.2814
C -0.4762 -0.8353 1.2965
H -3.3165 -0.8824 0.0007
H -1.4908 -0.6329 1.6459
H -3.4993 -0.6429 -1.7322
C 1.5175 4.4010 0.6062
C 1.5389 0.6570 0.8459
H 1.0643 -0.2992 -2.0452
C 0.1677 0.5113 1.1137
H 2.1657 -0.2166 0.7625
H 3.0635 2.1310 0.4585
N -0.6537 1.5585 1.2116
C -2.9292 -1.1790 -0.9742
C 2.0238 1.9285 0.6711
N 0.7277 -1.8421 -0.6568
N -0.1804 2.7959 1.0512
C -0.8017 -1.3130 -2.4055
H -1.0689 -2.5571 0.2006
H -0.2930 -2.6000 2.5245
SMILES: C[C@@H]1CCN[C@H]1[C@@H](C)c1ccc(C(F)F)nn1

34
C12H17F2N3
H 3.3439 -0.7787 -3.6276
C -0.2967 -1.0201 -0.8040
H -1.7097 -0.2908 2.2234
H -1.4643 -2.6696 2.0017
H 1.3519 1.0116 3.5472
H -2.1851 -1.3582 0.0586
C -1.1543 -1.2563 0.4098
H 0.8372 1.5236 -0.0388
C 0.4849 1.7399 0.9709
C 0.2762 0.4392 1.7563
H -1.1647 2.8223 1.8514
H -1.0341 3.0554 0.1031
C 1.3573 -0.5661 -2.8269
H -1.8287 -0.0008 -1.9239
F 2.5300 0.9738 -4.1453
C -0.9152 2.3279 0.9052
F 1.9598 -0.9157 -5.0651
H 1.2036 2.4036 1.4496
H -0.2576 0.4174 -3.8675
H -2.6976 1.2776 0.9183
C -0.7658 -2.5113 1.1799
C 0.3586 0.6663 3.2608
N -1.7352 1.1425 0.6461
N 1.7967 -1.2159 -1.7613
C -1.1367 -0.0162 1.3303
H -0.3656 1.4144 3.5882
H 0.1504 -0.2556 3.8046
C 0.0484 -0.1002 -2.9699
H 1.0181 -0.3047 1.4678
H 0.2396 -2.4287 1.5861
C 2.3810 -0.3559 -3.8998
C -0.8026 -0.3342 -1.9207
H -0.7863 -3.3883 0.5354
N 0.9627 -1.4482 -0.7440
SMILES: C[C@@H]1CCN[C@H]1[C@H](C)c1ccc(C(F)F)nn1

36
C10H22N4
H -0.7732 3.2332 -2.4615
H 1.0654 -0.1731 1.8693
H 0.9881 -1.1452 -1.0323
N 0.6591 2.1407 -1.5315
N 0.2183 3.0398 -2.5492
H -1.0300 -0.2897 -0.1075
H -1.6714 1.2751 3.8767
H 2.5376 -0.0458 -2.8499
H 0.0835 1.1770 3.7268
H -0.8761 1.8615 2.4119
H -1.9412 -0.3720 2.0415
H -1.0216 1.0144 -3.3855
H 1.1060 -2.3765 1.3869
H -1.3229 -0.3737 -2.3128
H 1.8301 0.2256 -0.2904
C -0.8302 -1.4603 3.5108
H 0.0362 -1.2952 4.1566
C -0.5722 -2.6246 2.5586
H 0.3242 -0.5324 -4.7582
H 1.7259 1.2540 -3.7616
H 0.7119 3.9099 -2.4148
N 0.1552 -2.0433 1.4152
C 0.6300 0.7584 -1.9647
C 0.1084 -0.5716 1.5119
N -0.1668 0.0979 0.2598
C -0.5544 0.2116 -2.8188
C -0.8560 1.0883 3.1784
C -0.9746 -0.2861 2.5514
C 0.8846 -0.0947 -0.7355
H 0.0909 2.2158 -0.6951
H -0.0026 -3.4330 3.0145
H -1.5195 -3.0453 2.2148
C 0.4790 -0.5450 -3.6826
C 1.5754 0.3880 -3.1211
H -1.7041 -1.6087 4.1441
H 0.6068 -1.5752 -3.3561
SMILES: C[C@@H]1CCN[C@H]1NCC1(NN)CCC1

44
C13H22N2O6S
O -1.3292 2.5647 0.2027
O 1.6610 -2.8545 0.3882
H -0.8555 0.0231 3.3222
C -2.7035 1.2407 -1.5332
C -0.8106 -0.0550 0.2800
O 1.2239 0.3262 3.1468
H 0.5696 -1.1801 -0.8575
H 0.5983 1.3213 1.0034
C 2.4364 0.6290 -1.0586
H -3.3490 2.1229 -1.5170
H 0.6374 1.8155 -1.0675
O -3.1060 1.0403 1.0170
H 1.5837 1.7372 -3.3559
H 2.8780 -1.2472 0.9112
N 2.5729 -0.3636 1.2823
H 0.5685 -1.9890 3.2895
O -2.1797 -1.4323 1.8359
H 2.5320 1.6724 0.8572
H -4.3628 -0.1760 -1.1216
C 0.9339 0.9415 -2.9940
C 2.8908 0.7489 0.4028
C -0.1456 0.7007 2.8520
C -3.5357 0.0161 -1.8218
H 2.7449 -0.3545 -1.4307
H -1.9177 1.3722 -2.2707
S -2.0111 1.3069 0.1134
C -1.5981 -1.3481 0.5613
H -0.6983 -0.4899 -1.8267
O -3.3225 -0.7000 -2.7681
H -2.3433 -1.4946 -0.2284
C -0.0005 -0.2625 -1.0168
H -0.0721 1.1324 -3.3681
H 1.7429 -3.7729 0.1198
C 0.9691 0.8540 -1.4670
H -2.8134 -0.7087 1.9017
C 1.3135 -0.4448 1.9023
H -0.8979 -2.1760 0.4814
H 1.2733 0.0027 -3.4365
H 3.9782 0.8341 0.3911
C 0.1307 0.4150 1.3765
H -0.3499 1.7333 3.1221
C 0.9868 -1.8738 2.2982
H 3.0287 1.3598 -1.6172
N 1.1478 -2.9872 1.6981
SMILES: C[C@@H]1CCN[C@@]2(/C=N\O)OC[C@@H]2[C@@](CO)(S(=O)(=O)CC=O)C1